**Reaction thermochemistry (calculated, isolated molecules, 298.15 K, machine-learned potential, ±0.03 eV)**

| reaction | type | ΔH (eV) | Gibbs energy of reaction (eV) | log10 K |
| --- | --- | --- | --- | --- |
| CC(C)c1ncccc1N → Nc1cccnc1C1CC1 + hydrogen, [H][H] | reverse of the opening of the three-membered ring with hydrogen | 1.553 | 1.206 | -20.4 |
| Nc1cccnc1C1(Cl)CC1 + hydrogen chloride, Cl → Nc1cccnc1C1CC1 + chlorine, ClCl | reverse of the chlorination of a saturated carbon | 1.267 | 1.230 | -20.8 |
| Nc1cc(Cl)cnc1C1CC1 + hydrogen chloride, Cl → Nc1cccnc1C1CC1 + chlorine, ClCl | reverse of the chlorination of the aromatic ring | 1.257 | 1.237 | -20.9 |
| Nc1cccnc1C1CC1Cl + hydrogen chloride, Cl → Nc1cccnc1C1CC1 + chlorine, ClCl | reverse of the chlorination of a saturated carbon | 1.267 | 1.243 | -21.0 |
| CCCc1ncccc1N → Nc1cccnc1C1CC1 + hydrogen, [H][H] | reverse of the opening of the three-membered ring with hydrogen | 1.521 | 1.193 | -20.2 |
| Nc1c(Cl)ccnc1C1CC1 + hydrogen chloride, Cl → Nc1cccnc1C1CC1 + chlorine, ClCl | reverse of the chlorination of the aromatic ring | 1.331 | 1.302 | -22.0 |
| Nc1ccc([N+](=O)[O-])nc1C1CC1 + water, O → Nc1cccnc1C1CC1 + nitric acid, O[N+](=O)[O-] | reverse of the nitration of the aromatic ring with nitric acid | 1.361 | 1.301 | -22.0 |
| Nc1cc([N+](=O)[O-])cnc1C1CC1 + water, O → Nc1cccnc1C1CC1 + nitric acid, O[N+](=O)[O-] | reverse of the nitration of the aromatic ring with nitric acid | 1.299 | 1.242 | -21.0 |